Calculated positions (nm), a relaxed molecule. Atoms in no particular order

C1: at (0.0936, -0.2375, -0.1384)
C2: at (0.0458, 0.1351, 0.1845)
C3: at (-0.0527, 0.1428, 0.2825)
C4: at (0.0107, 0.0999, 0.0543)
O5: at (0.2313, 0.0053, -0.2064)
H6: at (0.1421, 0.2904, 0.3925)
H7: at (0.1462, -0.3000, -0.0675)
O8: at (0.2972, -0.0789, -0.4029)
C9: at (-0.2505, -0.0752, -0.1510)
C10: at (-0.2187, 0.0807, 0.1196)
C11: at (-0.1856, 0.1154, 0.2496)
C12: at (0.1583, -0.2170, -0.2719)
H13: at (-0.0582, -0.2012, -0.0007)
H14: at (0.0856, -0.2203, -0.3532)
H15: at (-0.3196, -0.0642, -0.2331)
H16: at (0.3391, 0.0079, -0.4056)
H17: at (0.2304, -0.2957, -0.2938)
C18: at (-0.1566, 0.0372, -0.1205)
H19: at (-0.1601, 0.1209, -0.1891)
C20: at (-0.1036, -0.0910, -0.1829)
O21: at (-0.0296, 0.1755, 0.4127)
H22: at (-0.2606, 0.1218, 0.3270)
H23: at (0.0880, 0.0916, -0.0211)
C24: at (-0.0219, -0.1816, -0.1009)
C25: at (0.2309, -0.0853, -0.2854)
H26: at (-0.0761, -0.0826, -0.2872)
H27: at (0.1026, 0.2280, 0.5541)
C28: at (-0.1213, 0.0724, 0.0200)
H29: at (-0.2873, -0.1328, -0.0672)
H30: at (0.1493, 0.1551, 0.2076)
H31: at (-0.3219, 0.0596, 0.0950)
H32: at (0.1693, 0.1187, 0.4309)
C33: at (0.1040, 0.2045, 0.4483)

SMILES: COc1ccc([C@@H]2C[C@@H]2/C=C\CC(=O)O)cc1